# Conformers, computed (gas phase, atoms numbered as in the SMILES, hydrogens last, from a machine-learned potential, ±0.1 kcal/mol)

## CS[C@@H]1C[C@@H](C(C)C)C[C@@H]2[C@@H]1[C@H](/N=C\c1cncs1)C[C@H]2N

conformer: shape | relative energy (kcal/mol)
- 1: C1-S2-C3-C4 -140°; C4-C5-C6-C7 177°; C11-C12-N13-C14 145°; N13-C14-C15-C16 30°; C20-C21-N22-H48 179°; S2 on C3 axial; C6 on C5 equatorial; C21 on C10 equatorial; C12 on C11 equatorial | 0.00
- 2: C1-S2-C3-C4 -74°; C4-C5-C6-C7 -67°; C11-C12-N13-C14 133°; N13-C14-C15-C16 42°; C20-C21-N22-H48 -64°; S2 on C3 axial; C6 on C5 equatorial; C21 on C10 equatorial; C12 on C11 equatorial | 0.44
- 3: C1-S2-C3-C4 -76°; C4-C5-C6-C7 179°; C11-C12-N13-C14 143°; N13-C14-C15-C16 34°; C20-C21-N22-H48 64°; S2 on C3 axial; C6 on C5 equatorial; C21 on C10 equatorial; C12 on C11 equatorial | 0.45
- 4: C1-S2-C3-C4 -76°; C4-C5-C6-C7 -179°; C11-C12-N13-C14 134°; N13-C14-C15-C16 41°; C20-C21-N22-H48 -64°; S2 on C3 axial; C6 on C5 equatorial; C21 on C10 equatorial; C12 on C11 equatorial | 0.48
- 5: C1-S2-C3-C4 -83°; C4-C5-C6-C7 -180°; C11-C12-N13-C14 97°; N13-C14-C15-C16 35°; C20-C21-N22-H48 -176°; S2 on C3 axial; C6 on C5 equatorial; C21 on C10 equatorial; C12 on C11 equatorial | 0.77

## CS[C@@H]1C[C@@H](C(C)C)C[C@@H]2[C@H]1[C@@H](/N=C\c1cncs1)C[C@H]2N

- 1: C1-S2-C3-C4 -163°; C4-C5-C6-C7 -70°; C11-C12-N13-C14 -138°; N13-C14-C15-C16 -37°; C20-C21-N22-H48 -178°; S2 on C3 axial; C6 on C5 equatorial; C21 on C10 equatorial; C12 on C11 axial | 0.00
- 2: C1-S2-C3-C4 -164°; C4-C5-C6-C7 -69°; C11-C12-N13-C14 -136°; N13-C14-C15-C16 -40°; C20-C21-N22-H48 -179°; S2 on C3 axial; C6 on C5 equatorial; C21 on C10 equatorial; C12 on C11 axial | 0.01
- 3: C1-S2-C3-C4 -65°; C4-C5-C6-C7 69°; C11-C12-N13-C14 -136°; N13-C14-C15-C16 -38°; C20-C21-N22-H48 -177°; S2 on C3 axial; C6 on C5 equatorial; C21 on C10 equatorial; C12 on C11 axial | 0.60
- 4: C1-S2-C3-C4 -160°; C4-C5-C6-C7 -70°; C11-C12-N13-C14 -144°; N13-C14-C15-C16 -32°; C20-C21-N22-H48 47°; S2 on C3 axial; C6 on C5 equatorial; C21 on C10 equatorial; C12 on C11 axial | 0.81

## CS[C@@H]1C[C@@H](C(C)C)C[C@@H]2[C@H]1[C@H](/N=C\c1cncs1)C[C@@H]2N

- 1: C1-S2-C3-C4 -162°; C4-C5-C6-C7 69°; C11-C12-N13-C14 153°; N13-C14-C15-C16 -178°; C20-C21-N22-H48 -53°; S2 on C3 axial; C6 on C5 equatorial; C21 on C10 equatorial; C12 on C11 axial | 0.00
- 2: C1-S2-C3-C4 -161°; C4-C5-C6-C7 -179°; C11-C12-N13-C14 98°; N13-C14-C15-C16 -25°; C20-C21-N22-H48 -50°; S2 on C3 axial; C6 on C5 equatorial; C21 on C10 equatorial; C12 on C11 axial | 0.32
- 3: C1-S2-C3-C4 -63°; C4-C5-C6-C7 178°; C11-C12-N13-C14 97°; N13-C14-C15-C16 -29°; C20-C21-N22-H48 57°; S2 on C3 axial; C6 on C5 equatorial; C21 on C10 equatorial; C12 on C11 axial | 0.49
- 4: C1-S2-C3-C4 -66°; C4-C5-C6-C7 70°; C11-C12-N13-C14 141°; N13-C14-C15-C16 36°; C20-C21-N22-H48 -52°; S2 on C3 axial; C6 on C5 equatorial; C21 on C10 equatorial; C12 on C11 axial | 0.89
- 5: C1-S2-C3-C4 -78°; C4-C5-C6-C7 -72°; C11-C12-N13-C14 148°; N13-C14-C15-C16 -177°; C20-C21-N22-H48 -51° | 1.38

## CS[C@@H]1C[C@@H]([C@H](CO)C(C)=O)[C@@](CCO)(S(=O)(=O)CCN)C1

- 1: C1-S2-C3-C4 56°; C4-C5-C6-C7 34°; C5-C6-C7-O8 161°; C6-C7-O8-H33 72°; C5-C6-C9-C10 -47°; hydrogen bond O8-H···O11 2.23 Å; hydrogen bond O15-H···O18 2.06 Å | 0.00
- 2: C1-S2-C3-C4 -68°; C4-C5-C6-C7 -5°; C5-C6-C7-O8 81°; C6-C7-O8-H33 -39°; C5-C6-C9-C10 -151°; hydrogen bond O8-H···O17 1.94 Å; hydrogen bond O15-H···O18 2.13 Å; hydrogen bond N21-H···O8 2.12 Å | 0.90
- 3: C1-S2-C3-C4 59°; C4-C5-C6-C7 -44°; C5-C6-C7-O8 -179°; C6-C7-O8-H33 171°; C5-C6-C9-C10 -133° | 1.80
- 4: C1-S2-C3-C4 -72°; C4-C5-C6-C7 23°; C5-C6-C7-O8 179°; C6-C7-O8-H33 -71°; C5-C6-C9-C10 90°; hydrogen bond O15-H···O17 1.95 Å | 2.06
- 5: C1-S2-C3-C4 -176°; C4-C5-C6-C7 -45°; C5-C6-C7-O8 -64°; C6-C7-O8-H33 59°; C5-C6-C9-C10 -148°; hydrogen bond N21-H···O18 2.26 Å | 2.15

## CS[C@@H]1C[C@H]([C@@H](CO)C(C)=O)[C@@](CCO)(S(=O)(=O)CCN)C1

- 1: C1-S2-C3-C4 -178°; C4-C5-C6-C7 41°; C5-C6-C7-O8 52°; C6-C7-O8-H33 49°; C5-C6-C9-C10 136°; hydrogen bond O8-H···O11 2.08 Å; hydrogen bond O15-H···O18 1.97 Å | 0.00
- 2: C1-S2-C3-C4 -68°; C4-C5-C6-C7 41°; C5-C6-C7-O8 52°; C6-C7-O8-H33 49°; C5-C6-C9-C10 125°; hydrogen bond O8-H···O11 2.02 Å; hydrogen bond O15-H···O18 2.06 Å | 0.25
- 3: C1-S2-C3-C4 -173°; C4-C5-C6-C7 51°; C5-C6-C7-O8 71°; C6-C7-O8-H33 -62°; C5-C6-C9-C10 167°; hydrogen bond O15-H···O17 1.89 Å; hydrogen bond N21-H···O18 2.25 Å | 0.31
- 4: C1-S2-C3-C4 -64°; C4-C5-C6-C7 40°; C5-C6-C7-O8 53°; C6-C7-O8-H33 48°; C5-C6-C9-C10 137°; hydrogen bond O8-H···O11 2.08 Å; hydrogen bond N21-H···O18 2.23 Å | 1.23
- 5: C1-S2-C3-C4 -176°; C4-C5-C6-C7 166°; C5-C6-C7-O8 -58°; C6-C7-O8-H33 96°; C5-C6-C9-C10 79°; hydrogen bond O8-H···O18 1.97 Å | 4.50

## CS[C@@H]1C[C@@H](C(F)(F)F)OCS1

- 1: C1-S2-C3-C4 -172°; C4-C5-C6-F7 -60°; S2 on C3 axial; C6 on C5 equatorial | 0.00
- 2: C1-S2-C3-C4 -55°; C4-C5-C6-F7 -60°; S2 on C3 axial; C6 on C5 equatorial | 1.36
- 3: C1-S2-C3-C4 -168°; C4-C5-C6-F7 180°; S2 on C3 equatorial; C6 on C5 axial | 3.03
- 4: C1-S2-C3-C4 -78°; C4-C5-C6-F7 58°; S2 on C3 equatorial; C6 on C5 axial | 4.68
- 5: C1-S2-C3-C4 -165°; C4-C5-C6-F7 63° | 5.20